Calculated heats of reaction (gas phase, 298.15 K, from a machine-learned potential, ±0.9 kcal/mol)

reaction: type | heat of reaction (kcal/mol)
- O=P(O)(O)OCC(O)CCc1ccccc1 + nitric acid, O[N+](=O)[O-] -> O=[N+]([O-])c1cccc(CCC(O)COP(=O)(O)O)c1 + water, O: nitration of the aromatic ring with nitric acid | -33.1
- O=P(O)(O)OCC(O)CCc1ccccc1 + methane, C -> CCOP(=O)(O)O + OCCCc1ccccc1: exchange of groups with methane | 9.3
- C=C(COC=C[Si](C)(C)C)OC(C)=O + bromine, BrBr -> CC(=O)OC(Br)(CBr)COC=C[Si](C)(C)C: addition of bromine to the C=C bond | -26.4
- C=C(COC=C[Si](C)(C)C)OC(C)=O + hydrogen, [H][H] -> C=C(COCC[Si](C)(C)C)OC(C)=O: hydrogenation of the C=C bond | -24.4